Calculated bonds broken and formed (gas phase, 298.15 K, bond dissociation enthalpies in kJ/mol, from a machine-learned potential, ±1.9 kJ/mol):

N#CCCCC#N + Cl -> N#CCCCCl + C#N
Broken: C-C in N#CCCCC#N 505, Cl-H in Cl 431
Formed: C-Cl in N#CCCCCl 356, C-H in C#N 528
ΔH = 936 - 884 = 52 kJ/mol